**Isomers (computed, isolated molecules, 298.15 K, ±1 kJ/mol)**

C7H12ClNO:

isomer: ΔH relative to the lowest isomer listed (kJ/mol)
- C=C(CO/C=C\Cl)N(C)C: 0
- C=C(CO/C=C/Cl)N(C)C: 6

C12H20N4S2:

- C1CCN(CCc2nnsn2)[C@@H]2CSCC[C@H]2C1: 0
- C1CCN(CCc2nnsn2)[C@@H]2CSCC[C@@H]2C1: 0

C13H16N2O:

- C=C[C@@H](N/C=C\NC(C)=O)c1ccccc1: 0
- C=C[C@@H](N/C=C/NC(C)=O)c1ccccc1: 11

C12H9FO:

- F/C=C\c1cccc(-c2ccco2)c1: 0
- F/C=C/c1cccc(-c2ccco2)c1: 2